Reaction enthalpies from bond strengths (calculated, isolated molecules, 298.15 K, bond dissociation enthalpies in kcal/mol, ±0.5 kcal/mol)

O=C(CCO)OCS + hydrogen chloride, Cl -> O=C(CC(O)Cl)OCS + hydrogen, [H][H]
Broken: C-H in O=C(CCO)OCS 95.2, Cl-H in hydrogen chloride, Cl 103.0
Formed: C-Cl in O=C(CC(O)Cl)OCS 83.4, H-H in hydrogen, [H][H] 104.1
ΔH = 198.2 - 187.5 = 10.7 kcal/mol